Computed conformers (isolated molecules, atoms numbered as in the SMILES, hydrogens last, ±0.1 kcal/mol):

**CP(C)[C@@H]1c2ncnc(Br)c2N[C@@]1(/C=N/O)C(F)F**

conformer: shape | relative energy (kcal/mol)
1: C1-P2-C4-C5 35°; N12-C13-C14-N15 -4°; C14-N15-O16-H30 180°; N12-C13-C17-F18 64° | 0.00
2: C1-P2-C4-C5 31°; N12-C13-C14-N15 -7°; C14-N15-O16-H30 -179°; N12-C13-C17-F18 -65° | 0.87
3: C1-P2-C4-C5 -67°; N12-C13-C14-N15 139°; C14-N15-O16-H30 179°; N12-C13-C17-F18 -52° | 1.40
4: C1-P2-C4-C5 -72°; N12-C13-C14-N15 -3°; C14-N15-O16-H30 178°; N12-C13-C17-F18 -63° | 2.48
5: C1-P2-C4-C5 -66°; N12-C13-C14-N15 136°; C14-N15-O16-H30 177°; N12-C13-C17-F18 -52° | 2.63

**CP(C)[C@@H]1c2ncnc(Br)c2N[C@]1(/C=N/O)C(F)F**

1: C1-P2-C4-C5 30°; N12-C13-C14-N15 1°; C14-N15-O16-H30 -180°; N12-C13-C17-F18 62° | 0.00
2: C1-P2-C4-C5 -56°; N12-C13-C14-N15 -1°; C14-N15-O16-H30 -180°; N12-C13-C17-F18 175° | 2.29
3: C1-P2-C4-C5 -81°; N12-C13-C14-N15 -138°; C14-N15-O16-H30 -179°; N12-C13-C17-F18 53° | 2.67

**CP(C)[C@@H]1c2ncnc(Br)c2N[C@]1(/C=N\O)C(F)F**

1: C1-P2-C4-C5 -82°; N12-C13-C14-N15 173°; C14-N15-O16-H30 179°; N12-C13-C17-F18 59° | 0.00
2: C1-P2-C4-C5 -66°; N12-C13-C14-N15 -50°; C14-N15-O16-H30 179°; N12-C13-C17-F18 -54°; hydrogen bond N12-H···O16 2.10 Å | 1.75
3: C1-P2-C4-C5 22°; N12-C13-C14-N15 58°; C14-N15-O16-H30 -179°; N12-C13-C17-F18 -58° | 2.05
4: C1-P2-C4-C5 36°; N12-C13-C14-N15 -50°; C14-N15-O16-H30 179°; N12-C13-C17-F18 -63° | 2.10

**CP(C)/C=C(\Sc1cnncn1)N(N)C=O**

1: C1-P2-C4-C5 84°; C4-C5-S6-C7 -104°; C5-S6-C7-C8 173°; C4-C5-N13-N14 0°; C5-N13-N14-H26 112° | 0.00
2: C1-P2-C4-C5 89°; C4-C5-S6-C7 109°; C5-S6-C7-C8 -179°; C4-C5-N13-N14 -12°; C5-N13-N14-H26 167°; hydrogen bond N14-H···O16 2.13 Å | 0.12
3: C1-P2-C4-C5 -72°; C4-C5-S6-C7 110°; C5-S6-C7-C8 -13°; C4-C5-N13-N14 133°; C5-N13-N14-H26 -59° | 0.33
4: C1-P2-C4-C5 -100°; C4-C5-S6-C7 92°; C5-S6-C7-C8 -166°; C4-C5-N13-N14 -144°; C5-N13-N14-H26 51° | 0.50
5: C1-P2-C4-C5 -174°; C4-C5-S6-C7 105°; C5-S6-C7-C8 -8°; C4-C5-N13-N14 -8°; C5-N13-N14-H26 91° | 0.77

**CP(C)/C=C/[C@@](C)(c1csc(S(N)(=O)=O)n1)S(N)(=O)=O**

1: C1-P2-C4-C5 20°; C4-C5-C6-C7 6°; C5-C6-C8-C9 58°; S10-C11-S12-N13 126°; C11-S12-N13-H33 -65° | 0.00
2: C1-P2-C4-C5 -123°; C4-C5-C6-C7 2°; C5-C6-C8-C9 -178°; S10-C11-S12-N13 131°; C11-S12-N13-H33 -67° | 0.22
3: C1-P2-C4-C5 -119°; C4-C5-C6-C7 -1°; C5-C6-C8-C9 23°; S10-C11-S12-N13 126°; C11-S12-N13-H33 65° | 0.35
4: C1-P2-C4-C5 127°; C4-C5-C6-C7 0°; C5-C6-C8-C9 61°; S10-C11-S12-N13 -135°; C11-S12-N13-H33 -65° | 1.18
5: C1-P2-C4-C5 134°; C4-C5-C6-C7 -134°; C5-C6-C8-C9 102°; S10-C11-S12-N13 117°; C11-S12-N13-H33 -115° | 1.43

**CP(C)/C=C\[C@@](C)(c1csc(S(N)(=O)=O)n1)S(N)(=O)=O**

1: C1-P2-C4-C5 138°; C4-C5-C6-C7 -109°; C5-C6-C8-C9 -118°; S10-C11-S12-N13 -113°; C11-S12-N13-H33 -119°; hydrogen bond N18-H···N16 2.16 Å | 0.00
2: C1-P2-C4-C5 -90°; C4-C5-C6-C7 -135°; C5-C6-C8-C9 102°; S10-C11-S12-N13 -118°; C11-S12-N13-H33 -68° | 2.34
3: C1-P2-C4-C5 -119°; C4-C5-C6-C7 -155°; C5-C6-C8-C9 130°; S10-C11-S12-N13 -3°; C11-S12-N13-H33 -114° | 3.57
4: C1-P2-C4-C5 136°; C4-C5-C6-C7 -82°; C5-C6-C8-C9 47°; S10-C11-S12-N13 113°; C11-S12-N13-H33 -114° | 4.41
5: C1-P2-C4-C5 90°; C4-C5-C6-C7 12°; C5-C6-C8-C9 50°; S10-C11-S12-N13 -138°; C11-S12-N13-H33 66° | 4.74